## Calculated isomers (isolated molecules, 298.15 K)

### C12H19N5O4S3 (±0.015 eV)

isomer: relative enthalpy (eV)
CN(c1nn[nH]n1)[C@@]1(S(C)(=O)=O)CCS[C@@H](C=O)[C@@H](O[C@@H]2CS2)C1: 0.075
CN(c1nn[nH]n1)[C@@]1(S(C)(=O)=O)CCS[C@@H](C=O)[C@H](O[C@H]2CS2)C1: 0.063
CN(c1nn[nH]n1)[C@@]1(S(C)(=O)=O)CCS[C@H](C=O)[C@@H](O[C@@H]2CS2)C1: 0.037
CN(c1nn[nH]n1)[C@@]1(S(C)(=O)=O)CCS[C@H](C=O)[C@@H](O[C@H]2CS2)C1: 0.000

### C14H19O2P (±0.03 eV)

C=CO[C@@H](/C=C/P(C)C)c1ccc(OC)cc1: 2.412
C=C[C@@H](O/C=C/P(C)C)c1ccc(OC)cc1: 2.356
COc1ccc([C@@H]2CC[C@H](P(C)C)C2=O)cc1: 0.742
C=C[C@@H](OC(=O)CCc1ccccc1)P(C)C: 0.667
C=C[C@@H](Cc1ccccc1)OC(=O)CP(C)C: 0.572
COC(=O)[C@@]1(P(C)C)CCCc2ccccc21: 0.000

### C7H14BNO2 (±0.009 eV)

OB(O)N1C[C@@H]2CCC[C@H]2C1: 0.357
OB(O)N1C[C@H]2CCC[C@H]2C1: 0.000

### C3H7BrN2O2 (±0.016 eV)

COCNC(=O)NBr: 1.294
NC(N)C(=O)OCBr: 0.527
NCOC(=O)[C@@H](N)Br: 0.190
N[C@@H](Br)C(=O)NCO: 0.088
N[C@@H](O)C(=O)NCBr: 0.000

### C6H6O2 (±0.016 eV)

C=Cc1ccc(O)o1: 0.153
O=CCc1ccco1: 0.000

### C8H14O (±0.018 eV)

C=CCOC/C=C/CC: 1.290
C=C(CC)CO/C=C/C: 1.006
C=COCC(=C)C(C)C: 1.003
C=C(/C=C/OC)C(C)C: 0.929
C=C(/C=C/CO)C(C)C: 0.648
C=C(/C=C/CCO)CC: 0.607
CC(C)(CC=O)C1CC1: 0.586
CC(C)(C=O)CC1CC1: 0.521
C=C(/C=C\O)C(C)(C)C: 0.429
C=CCC[C@@H](C)C(C)=O: 0.042
C=CC(C)(C)CC(C)=O: 0.013
C=CCC(C)(C)C(C)=O: 0.000

### C9H16OSSi (±0.01 eV)

C=C[C@@H](C=O)S/C=C\[Si](C)(C)C: 0.052
C=C[C@@H](C=O)S/C=C/[Si](C)(C)C: 0.000

### C10H9NO (±0.01 eV)

C#C/C=C/[C@@H](O)c1ccncc1: 0.027
C#C/C=C\[C@@H](O)c1ccncc1: 0.000